Computed electron affinities of radicals (gas phase, 298.15 K, ±0.02 eV)

radical	anion	electron affinity (eV)
[O]CCc1ccc(O)cc1	[O-]CCc1ccc(O)cc1	2.082
[O]c1ccc(CCO)cc1	[O-]c1ccc(CCO)cc1	2.423
O=[N+]([O-])c1ccc([S])cc1	O=[N+]([O-])c1ccc([S-])cc1	3.169